**Deprotonation enthalpies, calculated (gas phase, 298.15 K, ±0.02 eV)**

Nc1n[nH]c(C(=O)F)n1:

ion formed               atom  deprotonation enthalpy (eV)
Nc1n[n-]c(C(=O)F)n1      N     14.281
[NH-]c1n[nH]c(C(=O)F)n1  N     15.491

CC(=O)c1cccc(NCN)c1:

ion formed                atom  deprotonation enthalpy (eV)
CC(=O)c1cccc([N-]CN)c1    N     15.430
[CH2-]C(=O)c1cccc(NCN)c1  C     15.698
CC(=O)c1cccc(NC[NH-])c1   N     16.409

C#CCC=[O+][O-]:

ion formed          atom  deprotonation enthalpy (eV)
C#C[CH-]C=[O+][O-]  C     14.122
[C-]#CCC=[O+][O-]   C     15.898

CNC1COC1S(=O)(=O)Nc1cc(O)ccc1CO:

ion formed                          atom  deprotonation enthalpy (eV)
CNC1COC1S(=O)(=O)[N-]c1cc(O)ccc1CO  N     14.264
CNC1COC1S(=O)(=O)Nc1cc([O-])ccc1CO  O     14.746
CNC1CO[C-]1S(=O)(=O)Nc1cc(O)ccc1CO  C     15.785
C[N-]C1COC1S(=O)(=O)Nc1cc(O)ccc1CO  N     16.141